# Reaction enthalpies from bond strengths (calculated, gas phase, 298.15 K, bond dissociation enthalpies in kcal/mol, machine-learned potential, ±0.5 kcal/mol)

Clc1cc(-c2ccccc2)no1 + [H][H] -> Clc1ccno1 + c1ccccc1; broken C-C in Clc1cc(-c2ccccc2)no1 123.3, H-H in [H][H] 104.1; formed C-H in Clc1ccno1 116.7, C-H in c1ccccc1 112.6; ΔH 227.4 - 229.3 = -1.9 kcal/mol

O=S(=O)(CCc1ccccc1)NCBr + O -> OCc1ccccc1 + CS(=O)(=O)NCBr; broken C-C in O=S(=O)(CCc1ccccc1)NCBr 82.8, O-H in O 118.6; formed C-O in OCc1ccccc1 81.3, C-H in CS(=O)(=O)NCBr 103.9; ΔH 201.4 - 185.2 = 16.2 kcal/mol

COCOC(=O)C(C)O + Br -> COCOC(=O)C(O)Br + C; broken C-C in COCOC(=O)C(C)O 76.3, Br-H in Br 87.2; formed C-Br in COCOC(=O)C(O)Br 56.1, C-H in C 104.7; ΔH 163.5 - 160.8 = 2.7 kcal/mol